# Calculated acidities (isolated molecules, 298.15 K, ±0.4 kcal/mol)

## Oc1nnon1

ion formed   atom  deprotonation enthalpy (kcal/mol)
[O-]c1nnon1  O     324.2

## O=NOC=CCS

ion formed    atom  deprotonation enthalpy (kcal/mol)
O=NOC=CC[S-]  S     346.6